**Computed reaction thermochemistry (isolated molecules, 298.15 K, ±0.02 eV)**

reaction: type | heat of reaction (eV)
CN(C)CN=CCCN + hydrogen, [H][H] = CN(C)CNCCCN: hydrogenation of the C=N bond | -0.842
CN(C)CN=CCCN + methane, C = CC=NCN(C)C + ethylamine, CCN: exchange of groups with methane | 0.128
CN(C)CN=CCCN + chlorine, ClCl = CN(CCl)CN=CCCN + hydrogen chloride, Cl: chlorination of a saturated carbon | -1.429
CN(C)CN=CCCN + chlorine, ClCl = CN(C)CN=CCC(N)Cl + hydrogen chloride, Cl: chlorination of a saturated carbon | -1.559
CSC(C)CCl + chlorine, ClCl = CSC(C)C(Cl)Cl + hydrogen chloride, Cl: chlorination of a saturated carbon | -1.114
CSC(C)CCl + methane, C = chloroethane, CCCl + CCSC: exchange of groups with methane | 0.207
CSC(C)CCl = C=C(C)SC + hydrogen chloride, Cl: loss of hydrogen chloride | 0.587
CSC(C)CCl + hydrogen peroxide, OO = CC(CCl)S(C)=O + water, O: oxidation of the sulfur atom with hydrogen peroxide | -2.211
NC1=CC1CCl + hydrogen, [H][H] = NC1CC1CCl: hydrogenation of the C=C bond | -2.022
NC1=CC1CCl + hydrogen bromide, Br = NC1(Br)CC1CCl: addition of hydrogen bromide to the C=C bond | -1.588
NC1=CC1CCl + chlorine, ClCl = NC1=CC1(Cl)CCl + hydrogen chloride, Cl: chlorination of a saturated carbon | -1.478
NC1=CC1CCl + hydrogen chloride, Cl = NC1C(Cl)C1CCl: addition of hydrogen chloride to the C=C bond | -1.279